**Computed reaction enthalpies from bond strengths (isolated molecules, 298.15 K, bond dissociation enthalpies in kJ/mol, machine-learned potential, ±3 kJ/mol)**

NC(=O)C1CC(C(F)(F)F)CCC1=O + ammonia, N -> NC(F)(F)F + NC(=O)C1CCCCC1=O
Broken: C-C in NC(=O)C1CC(C(F)(F)F)CCC1=O 419, N-H in ammonia, N 449
Formed: C-N in NC(F)(F)F 436, C-H in NC(=O)C1CCCCC1=O 416
ΔH = 868 - 852 = 16 kJ/mol

CC(=O)NCOC(=O)c1cccc(S)c1 + hydrogen chloride, Cl -> CC(=O)NCCl + O=C(O)c1cccc(S)c1
Broken: C-O in CC(=O)NCOC(=O)c1cccc(S)c1 365, Cl-H in hydrogen chloride, Cl 431
Formed: C-Cl in CC(=O)NCCl 323, O-H in O=C(O)c1cccc(S)c1 459
ΔH = 796 - 782 = 14 kJ/mol

C=C(C)CC(N)=O + chloromethane, CCl -> isobutene, C=C(C)C + NC(=O)CCl
Broken: C-C in C=C(C)CC(N)=O 401, C-Cl in chloromethane, CCl 350
Formed: C-C in isobutene, C=C(C)C 415, C-Cl in NC(=O)CCl 336
ΔH = 751 - 751 = 0 kJ/mol